# Bonds broken and formed (calculated, gas phase, 298.15 K, bond dissociation enthalpies in kcal/mol, ±0.6 kcal/mol)

O=C(O)c1cnc(C2CC2)cn1 + OO -> O=C(O)c1cnc(O)cn1 + OC1CC1: ΔH -55.2 kcal/mol
  broken: C-C in O=C(O)c1cnc(C2CC2)cn1 113.3, O-O in OO 50.1
  formed: C-O in O=C(O)c1cnc(O)cn1 115.9, C-O in OC1CC1 102.7